## Computed conformers (isolated molecules, atoms numbered as in the SMILES, hydrogens last, machine-learned potential, ±0.004 eV)

### c1ncc(OC[C@H]2CCC[C@@H]3CNC[C@H]3O2)cn1

conformer	shape	energy above the lowest (eV)
1	C3-C4-O5-C6 -1°; C4-O5-C6-C7 -180°; O5-C6-C7-C8 65°	0.000
2	C3-C4-O5-C6 -1°; C4-O5-C6-C7 -179°; O5-C6-C7-C8 65°	0.010
3	C3-C4-O5-C6 7°; C4-O5-C6-C7 -92°; O5-C6-C7-C8 -48°	0.024
4	C3-C4-O5-C6 -1°; C4-O5-C6-C7 -178°; O5-C6-C7-C8 -54°	0.031
5	C3-C4-O5-C6 178°; C4-O5-C6-C7 -177°; O5-C6-C7-C8 66°	0.049

### c1ncc(S[C@]2(CN3CCC3)COC[C@H]3CCC[C@H]3C2)cn1

conformer	shape	energy above the lowest (eV)
1	C3-C4-S5-C6 92°; C4-S5-C6-C7 78°; S5-C6-C7-N8 -62°; C6-C7-N8-C9 166°	0.000
2	C3-C4-S5-C6 -91°; C4-S5-C6-C7 45°; S5-C6-C7-N8 57°; C6-C7-N8-C9 84°	0.047
3	C3-C4-S5-C6 -110°; C4-S5-C6-C7 -99°; S5-C6-C7-N8 70°; C6-C7-N8-C9 88°	0.052
4	C3-C4-S5-C6 -91°; C4-S5-C6-C7 -165°; S5-C6-C7-N8 178°; C6-C7-N8-C9 99°	0.064
5	C3-C4-S5-C6 -123°; C4-S5-C6-C7 -106°; S5-C6-C7-N8 62°; C6-C7-N8-C9 155°	0.091

### c1ncc(S[C@]2(CN3CCC3)COC[C@@H]3CCC[C@H]3C2)cn1

conformer	shape	energy above the lowest (eV)
1	C3-C4-S5-C6 -90°; C4-S5-C6-C7 -166°; S5-C6-C7-N8 -55°; C6-C7-N8-C9 96°	0.000
2	C3-C4-S5-C6 -100°; C4-S5-C6-C7 71°; S5-C6-C7-N8 -178°; C6-C7-N8-C9 -159°	0.040
3	C3-C4-S5-C6 -88°; C4-S5-C6-C7 74°; S5-C6-C7-N8 70°; C6-C7-N8-C9 165°	0.052
4	C3-C4-S5-C6 -90°; C4-S5-C6-C7 -158°; S5-C6-C7-N8 -170°; C6-C7-N8-C9 -157°	0.064
5	C3-C4-S5-C6 -90°; C4-S5-C6-C7 -61°; S5-C6-C7-N8 -175°; C6-C7-N8-C9 158°	0.076

### c1ncc(S[C@]2(CN3CCC3)COC[C@@H]3CCC[C@@H]3C2)cn1

conformer	shape	energy above the lowest (eV)
1	C3-C4-S5-C6 -84°; C4-S5-C6-C7 -178°; S5-C6-C7-N8 -73°; C6-C7-N8-C9 88°	0.000
2	C3-C4-S5-C6 -97°; C4-S5-C6-C7 66°; S5-C6-C7-N8 174°; C6-C7-N8-C9 -95°	0.027
3	C3-C4-S5-C6 -100°; C4-S5-C6-C7 73°; S5-C6-C7-N8 -67°; C6-C7-N8-C9 -94°	0.046
4	C3-C4-S5-C6 -79°; C4-S5-C6-C7 -158°; S5-C6-C7-N8 -57°; C6-C7-N8-C9 165°	0.048
5	C3-C4-S5-C6 87°; C4-S5-C6-C7 -78°; S5-C6-C7-N8 -72°; C6-C7-N8-C9 86°	0.052

### c1ncc(S[C@H]2CCCCC[C@H]3CCCCCC[C@H]32)[nH]1

conformer	shape	energy above the lowest (eV)
1	C3-C4-S5-C6 -80°; C4-S5-C6-C7 169°	0.000
2	C3-C4-S5-C6 -77°; C4-S5-C6-C7 176°	0.001
3	C3-C4-S5-C6 107°; C4-S5-C6-C7 173°	0.009
4	C3-C4-S5-C6 -106°; C4-S5-C6-C7 -82°	0.046
5	C3-C4-S5-C6 -101°; C4-S5-C6-C7 56°	0.069

### c1ncc(SCOC[C@H]2CCC[C@H]3CCOC[C@@H]32)[nH]1

conformer	shape	energy above the lowest (eV)
1	C3-C4-S5-C6 82°; C4-S5-C6-O7 73°; S5-C6-O7-C8 76°; C6-O7-C8-C9 -161°; O7-C8-C9-C10 -66°; C8 on C9 equatorial; C14 on C13 equatorial; C17 on C18 equatorial; C12 on C13 equatorial; C9 on C18 equatorial; hydrogen bond N19-H···O16 1.93 Å	0.000
2	C3-C4-S5-C6 -72°; C4-S5-C6-O7 -82°; S5-C6-O7-C8 85°; C6-O7-C8-C9 179°; O7-C8-C9-C10 -69°; C8 on C9 equatorial; C14 on C13 equatorial; C17 on C18 equatorial; C12 on C13 equatorial; C9 on C18 equatorial	0.289
3	C3-C4-S5-C6 -87°; C4-S5-C6-O7 67°; S5-C6-O7-C8 72°; C6-O7-C8-C9 -178°; O7-C8-C9-C10 61°	0.493
4	C3-C4-S5-C6 -1°; C4-S5-C6-O7 62°; S5-C6-O7-C8 69°; C6-O7-C8-C9 -166°; O7-C8-C9-C10 -65°	0.494
5	C3-C4-S5-C6 120°; C4-S5-C6-O7 68°; S5-C6-O7-C8 178°; C6-O7-C8-C9 179°; O7-C8-C9-C10 65°	0.497